Enthalpies of homolysis (calculated, isolated molecules, 298.15 K, ±0.03 eV)

CSc1ccc2cccc([N+](=O)[O-])c2c1

bond	radicals formed	enthalpy of homolysis (eV)
C-H	CSc1ccc2cc[c]c([N+](=O)[O-])c2c1 + [H]	4.987
C-H	CSc1ccc2c[c]cc([N+](=O)[O-])c2c1 + [H]	4.941
C-H	CSc1[c]cc2cccc([N+](=O)[O-])c2c1 + [H]	4.930
C-H	CSc1ccc2[c]ccc([N+](=O)[O-])c2c1 + [H]	4.922
C-H	CSc1c[c]c2cccc([N+](=O)[O-])c2c1 + [H]	4.918
C-H	CSc1[c]c2c([N+](=O)[O-])cccc2cc1 + [H]	4.821
C-H	[CH2]Sc1ccc2cccc([N+](=O)[O-])c2c1 + [H]	4.112
C-S	C[S] + O=[N+]([O-])c1cccc2cc[c]cc12	3.824
C-N	CSc1ccc2ccc[c]c2c1 + O=[N+][O-]	3.085
C-S	[CH3] + O=[N+]([O-])c1cccc2ccc([S])cc12	3.020

CN(C)CNC(=O)NCCc1ccccc1

bond	radicals formed	enthalpy of homolysis (eV)
C-H	CN(C)CNC(=O)NCCc1cc[c]cc1 + [H]	4.890
C-H	CN(C)CNC(=O)NCCc1c[c]ccc1 + [H]	4.873
C-H	CN(C)CNC(=O)NCCc1[c]cccc1 + [H]	4.871
N-H	CN(C)CNC(=O)[N]CCc1ccccc1 + [H]	4.616
N-H	CN(C)C[N]C(=O)NCCc1ccccc1 + [H]	4.605
C-C	[CH2]CNC(=O)NCN(C)C + [c]1ccccc1	4.592
C-N	CN(C)C[NH] + O=[C]NCCc1ccccc1	4.239
C-N	CN(C)CN[C]=O + [NH]CCc1ccccc1	4.234
C-H	CN(C)CNC(=O)N[CH]Cc1ccccc1 + [H]	4.207
C-N	CN(C)CNC([NH])=O + [CH2]Cc1ccccc1	4.138
C-H	[CH2]N(C)CNC(=O)NCCc1ccccc1 + [H]	4.081
C-H	CN(C)[CH]NC(=O)NCCc1ccccc1 + [H]	4.031
C-H	CN(C)CNC(=O)NC[CH]c1ccccc1 + [H]	3.936
C-N	[CH2]N(C)C + [NH]C(=O)NCCc1ccccc1	3.817
C-N	[CH3] + C[N]CNC(=O)NCCc1ccccc1	3.573
C-N	C[N]C + [CH2]NC(=O)NCCc1ccccc1	3.411
C-C	[CH2]NC(=O)NCN(C)C + [CH2]c1ccccc1	3.202

CC1C2C(N)C12

bond	radicals formed	enthalpy of homolysis (eV)
C-H	CC1[C]2C(N)C21 + [H]	4.817
C-H	[CH2]C1C2C(N)C12 + [H]	4.284
C-H	C[C]1C2C(N)C12 + [H]	4.273
N-H	CC1C2C([NH])C12 + [H]	4.225
C-H	CC1C2[C](N)C12 + [H]	4.143
C-C	[CH3] + NC1C2[CH]C12	3.915
C-N	CC1C2[CH]C12 + [NH2]	3.789

NC(=O)CNCc1ccccc1

bond	radicals formed	enthalpy of homolysis (eV)
N-H	[NH]C(=O)CNCc1ccccc1 + [H]	4.933
C-H	NC(=O)CNCc1cc[c]cc1 + [H]	4.897
C-H	NC(=O)CNCc1[c]cccc1 + [H]	4.897
C-H	NC(=O)CNCc1c[c]ccc1 + [H]	4.890
C-N	[NH2] + O=[C]CNCc1ccccc1	4.307
C-C	[CH2]NCC(N)=O + [c]1ccccc1	4.169
N-H	NC(=O)C[N]Cc1ccccc1 + [H]	4.124
C-H	NC(=O)[CH]NCc1ccccc1 + [H]	3.766
C-N	[CH2]C(N)=O + [NH]Cc1ccccc1	3.548
C-H	NC(=O)CN[CH]c1ccccc1 + [H]	3.541
C-C	N[C]=O + [CH2]NCc1ccccc1	3.541
C-N	[NH]CC(N)=O + [CH2]c1ccccc1	3.046

c1ccc(-c2ccc3cc[nH]c3c2)cc1

bond	radicals formed	enthalpy of homolysis (eV)
C-H	[c]1c[nH]c2cc(-c3ccccc3)ccc12 + [H]	5.198
C-H	[c]1cc2ccc(-c3ccccc3)cc2[nH]1 + [H]	5.165
C-C	[c]1ccccc1 + [c]1ccc2cc[nH]c2c1	5.128
C-H	[c]1c(-c2ccccc2)ccc2cc[nH]c12 + [H]	4.920
C-H	[c]1cc(-c2ccccc2)cc2[nH]ccc12 + [H]	4.900
C-H	[c]1ccc(-c2ccc3cc[nH]c3c2)cc1 + [H]	4.895
C-H	[c]1cc2cc[nH]c2cc1-c1ccccc1 + [H]	4.892
C-H	[c]1cccc(-c2ccc3cc[nH]c3c2)c1 + [H]	4.874
C-H	[c]1ccccc1-c1ccc2cc[nH]c2c1 + [H]	4.869
N-H	C1=Cc2ccc(-c3ccccc3)cc2[N]1 + [H]	3.967

NC(=O)n1nc(C=O)c(OCc2nn[nH]n2)c1C(=NO)OB(O)O

bond	radicals formed	enthalpy of homolysis (eV)
B-O	NC(=O)n1nc(C=O)c(OCc2nn[nH]n2)c1C(=NO)O[B]O + [OH]	6.554
C-C	NC(=O)n1[c]c(OCc2nn[nH]n2)c(C=O)n1 + ON=[C]OB(O)O	5.303
O-H	NC(=O)n1nc(C=O)c(OCc2nn[nH]n2)c1C(=NO)OB([O])O + [H]	5.195
N-H	[NH]C(=O)n1nc(C=O)c(OCc2nn[nH]n2)c1C(=NO)OB(O)O + [H]	5.083
N-H	NC(=O)n1nc(C=O)c(OCC2=N[N]N=N2)c1C(=NO)OB(O)O + [H]	5.049
B-O	NC(=O)n1nc(C=O)c(OCc2nn[nH]n2)c1C([O])=NO + O[B]O	4.958
C-C	[CH2]Oc1c(C=O)nn(C(N)=O)c1C(=NO)OB(O)O + [c]1nn[nH]n1	4.815
C-N	[NH2] + O=[C]n1nc(C=O)c(OCc2nn[nH]n2)c1C(=NO)OB(O)O	4.720
C-O	NC(=O)n1nc(C=O)[c]c1C(=NO)OB(O)O + [O]Cc1nn[nH]n1	4.648
C-O	NC(=O)n1nc(C=O)c(OCc2nn[nH]n2)c1[C]=NO + [O]B(O)O	4.486
C-C	NC(=O)n1n[c]c(OCc2nn[nH]n2)c1C(=NO)OB(O)O + [CH]=O	4.405
C-N	N[C]=O + O=CC1=N[N]C(C(=NO)OB(O)O)=C1OCc1nn[nH]n1	3.983
C-H	NC(=O)n1nc(C=O)c(O[CH]c2nn[nH]n2)c1C(=NO)OB(O)O + [H]	3.961
C-H	NC(=O)n1nc([C]=O)c(OCc2nn[nH]n2)c1C(=NO)OB(O)O + [H]	3.946
O-H	NC(=O)n1nc(C=O)c(OCc2nn[nH]n2)c1C(=N[O])OB(O)O + [H]	3.885
N-O	[N]=C(OB(O)O)c1c(OCc2nn[nH]n2)c(C=O)nn1C(N)=O + [OH]	2.902
C-O	NC(=O)n1nc(C=O)c([O])c1C(=NO)OB(O)O + [CH2]c1nn[nH]n1	2.478

C=C(C)C(=N)CO

bond	radicals formed	enthalpy of homolysis (eV)
C-H	[CH]=C(C)C(=N)CO + [H]	4.848
O-H	C=C(C)C(=N)C[O] + [H]	4.643
C-C	C=[C]C + N=[C]CO	4.380
C-C	C=[C]C(=N)CO + [CH3]	4.190
N-H	C=C(C)C(=[N])CO + [H]	4.097
C-H	[CH2]C(=C)C(=N)CO + [H]	3.906
C-O	[CH2]C(=N)C(=C)C + [OH]	3.825
C-C	C=C(C)[C]=N + [CH2]O	3.771
C-H	C=C(C)C(=N)[CH]O + [H]	3.521